**Vibrations (calculated, gas phase, harmonic)**

C[C@H]1CC[C@H]2CCCO[C@@]21O, C9H16O2

Vibrational wavenumbers, cm⁻¹: 94, 139, 198, 206, 241, 280, 295, 332, 338, 385, 415, 469, 512, 535, 570, 621, 636, 733, 818, 855, 889, 892, 899, 946, 969, 985, 997, 1031, 1052, 1072, 1098, 1119, 1136, 1148, 1165, 1212, 1214, 1244, 1254, 1272, 1289, 1312, 1320, 1328, 1341, 1346, 1381, 1390, 1400, 1413, 1417, 1438, 1485, 1490, 1497, 1507, 1510, 1513, 1516, 3018, 3029, 3034, 3043, 3046, 3053, 3057, 3068, 3083, 3096, 3098, 3103, 3114, 3116, 3120, 3820
Zero-point energy: 640.3 kJ/mol
Entropy at 298.15 K (vibrations below 60 cm^-1 counted as 60): 403.0 J/(mol K)
Rotational constants (GHz): 1.836, 1.056, 0.802

C[C@H]1CC[C@@H]2CCCO[C@]21O, C9H16O2

Vibrational wavenumbers, cm⁻¹: 69, 142, 198, 238, 244, 274, 302, 330, 342, 385, 430, 476, 492, 540, 565, 614, 675, 735, 812, 857, 874, 895, 899, 946, 972, 979, 1014, 1022, 1046, 1071, 1101, 1116, 1144, 1152, 1172, 1197, 1218, 1229, 1248, 1261, 1289, 1307, 1315, 1329, 1345, 1348, 1374, 1381, 1407, 1412, 1416, 1441, 1485, 1492, 1497, 1502, 1506, 1511, 1513, 3027, 3033, 3036, 3040, 3043, 3046, 3056, 3068, 3083, 3096, 3103, 3110, 3117, 3120, 3132, 3817
Zero-point energy: 640.4 kJ/mol
Entropy at 298.15 K (vibrations below 60 cm^-1 counted as 60): 403.9 J/(mol K)
Rotational constants (GHz): 1.737, 1.056, 0.879